**Conformers, computed (isolated molecules, atoms numbered as in the SMILES, hydrogens last, from a machine-learned potential, ±0.4 kJ/mol)**

C=C[C@@H](C)C[C@@H](C=C)c1ccc(F)cc1

conformer,shape,energy above the lowest (kJ/mol)
1,C1-C2-C3-C4 118°; C2-C3-C5-C6 64°; C3-C5-C6-C7 66°; C5-C6-C7-C8 -117°; C5-C6-C9-C10 127°,0.00
2,C1-C2-C3-C4 119°; C2-C3-C5-C6 177°; C3-C5-C6-C7 177°; C5-C6-C7-C8 127°; C5-C6-C9-C10 131°,1.65
3,C1-C2-C3-C4 122°; C2-C3-C5-C6 66°; C3-C5-C6-C7 70°; C5-C6-C7-C8 11°; C5-C6-C9-C10 100°,1.67
4,C1-C2-C3-C4 121°; C2-C3-C5-C6 176°; C3-C5-C6-C7 180°; C5-C6-C7-C8 2°; C5-C6-C9-C10 -65°,1.77

C=C[C@@H](C)C[C@H](C=C)c1ccc(F)cc1

conformer,shape,energy above the lowest (kJ/mol)
1,C1-C2-C3-C4 119°; C2-C3-C5-C6 62°; C3-C5-C6-C7 -178°; C5-C6-C7-C8 114°; C5-C6-C9-C10 56°,0.00
2,C1-C2-C3-C4 -8°; C2-C3-C5-C6 59°; C3-C5-C6-C7 -180°; C5-C6-C7-C8 -2°; C5-C6-C9-C10 -114°,5.84
3,C1-C2-C3-C4 121°; C2-C3-C5-C6 176°; C3-C5-C6-C7 -58°; C5-C6-C7-C8 122°; C5-C6-C9-C10 61°,6.10
4,C1-C2-C3-C4 -5°; C2-C3-C5-C6 172°; C3-C5-C6-C7 -59°; C5-C6-C7-C8 121°; C5-C6-C9-C10 62°,6.87
5,C1-C2-C3-C4 125°; C2-C3-C5-C6 -74°; C3-C5-C6-C7 -170°; C5-C6-C7-C8 -130°; C5-C6-C9-C10 54°,11.06